# Computed isomers (gas phase, 298.15 K, ±0.3 kcal/mol)

## C11H13NO4

isomer: enthalpy above the lowest of these (kcal/mol)
COC/C=C/[C@H](O)c1ccc([N+](=O)[O-])cc1: 0.0
COC/C=C\[C@H](O)c1ccc([N+](=O)[O-])cc1: 0.4

## C9H16ClFN4O5S3

C[C@](Cl)(O[C@]1(S)N[C@H](F)[C@@]2(S(N)(=O)=O)CCNC[C@H]2S1)[N+](=O)[O-]: 0.0
C[C@](Cl)(O[C@]1(S)N[C@H](F)[C@]2(S(N)(=O)=O)CCNC[C@H]2S1)[N+](=O)[O-]: 0.6
C[C@](Cl)(O[C@]1(S)N[C@@H](F)[C@]2(S(N)(=O)=O)CCNC[C@@H]2S1)[N+](=O)[O-]: 2.9
C[C@](Cl)(O[C@]1(S)N[C@@H](F)[C@]2(S(N)(=O)=O)CCNC[C@H]2S1)[N+](=O)[O-]: 3.2

## C7H14N2O

CC(C)(C)[C@H]1N[C@@H]1C(N)=O: 0.0
CC(C)(C)[C@H]1N[C@H]1C(N)=O: 3.1